Enthalpies of isomers (calculated, isolated molecules, 298.15 K)

C12H14N2OS (±0.3 kcal/mol):

isomer: ΔH relative to the lowest isomer listed (kcal/mol)
CO/C(CSC)=N\Cc1ccc(C#N)cc1: 2.6
CO/C(CSC)=N/Cc1ccc(C#N)cc1: 0.0

C15H20BrClN4S (±0.3 kcal/mol):

Cc1ccc(Br)c2[nH]c(N(C)[C@@]3(S)CC[C@H](Cl)C[C@H]3N)nc12: 0.0
Cc1ccc(Br)c2[nH]c(N(C)[C@@]3(S)CC[C@@H](Cl)C[C@@H]3N)nc12: 0.7
Cc1ccc(Br)c2[nH]c(N(C)[C@@]3(S)CC[C@H](Cl)C[C@@H]3N)nc12: 1.6
Cc1ccc(Br)c2[nH]c(N(C)[C@@]3(S)CC[C@@H](Cl)C[C@H]3N)nc12: 1.7

C13H11F2N5O3S (±1 kcal/mol):

O=C(Nc1cc2ncncc2cn1)S[C@@H]1C[C@]1(/C=N/O)C(O)(F)F: 0.0
CNc1ccnc(/C(S)=N/O)c1OC(=O)c1ccc(C(F)F)nn1: 29.8

C8H18N2O (±0.2 kcal/mol):

CC(C)(C)CN[C@@H]1C[C@@H]1NO: 1.5
CC(C)(C)CN[C@@H]1C[C@H]1NO: 0.0

C13H23ClF2O2 (±0.3 kcal/mol):

CC(C)[C@@]1(F)C[C@H](Cl)[C@@H](CCO)[C@H](CCO)[C@H]1F: 0.6
CC(C)[C@@]1(F)C[C@@H](Cl)[C@H](CCO)[C@H](CCO)[C@@H]1F: 0.7
CC(C)[C@@]1(F)C[C@H](Cl)[C@H](CCO)[C@@H](CCO)[C@@H]1F: 0.0
CC(C)[C@@]1(F)C[C@@H](Cl)[C@@H](CCO)[C@@H](CCO)[C@@H]1F: 0.1

C9H16O3 (±0.5 kcal/mol):

CC(C)(C)[C@@H](C=O)CCC(=O)O: 7.2
COC[C@@H](CC1CCC1)C(=O)O: 35.6
CC(C)(C)C[C@@H](C(=O)O)[C@@H]1CO1: 28.9
O=C(O)[C@@H](CCO)CC1CCC1: 25.7
CC(=O)CC[C@@H](C(=O)O)C(C)C: 0.0